Enthalpies of isomers, computed (gas phase, 298.15 K)

C6H10O2Si (±1.7 kJ/mol)

isomer: relative enthalpy (kJ/mol)
- C=C([SiH3])CO/C=C/C=O: 126
- C=CCC(=O)CC(=O)[SiH3]: 73
- CC(=O)CC(=C=O)C[SiH3]: 52
- CC#CCO[SiH2]C(C)=O: 50
- C=CCC(=O)C(=O)C[SiH3]: 40
- C=C([SiH3])/C=C/CC(=O)O: 0

C10H9F2NO2 (±1 kJ/mol)

- O=C(CC(F)F)O/N=C\c1ccccc1: 9
- O=C(CC(F)F)O/N=C/c1ccccc1: 0

C7H8FNO (±0.8 kJ/mol)

- C=CO[C@@H](/C=C/F)CC#N: 5
- C=CO[C@@H](/C=C\F)CC#N: 0